Conformers (calculated, isolated molecules, atoms numbered as in the SMILES, hydrogens last, from a machine-learned potential, ±0.4 kJ/mol):

N#CCN(O/C=N/c1ccc(Br)c2cnoc12)c1cnco1

conformer: shape | ΔE (kJ/mol)
1: C2-C3-N4-O5 57°; C3-N4-O5-C6 87°; N4-O5-C6-N7 -8°; C6-N7-C8-C9 177°; C3-N4-C18-C19 128° | 0.00
2: C2-C3-N4-O5 57°; C3-N4-O5-C6 85°; N4-O5-C6-N7 -8°; C6-N7-C8-C9 -52°; C3-N4-C18-C19 129° | 2.86
3: C2-C3-N4-O5 -71°; C3-N4-O5-C6 124°; N4-O5-C6-N7 176°; C6-N7-C8-C9 -173°; C3-N4-C18-C19 124° | 3.44
4: C2-C3-N4-O5 60°; C3-N4-O5-C6 129°; N4-O5-C6-N7 177°; C6-N7-C8-C9 175°; C3-N4-C18-C19 126° | 3.62
5: C2-C3-N4-O5 -72°; C3-N4-O5-C6 111°; N4-O5-C6-N7 -3°; C6-N7-C8-C9 162°; C3-N4-C18-C19 125° | 6.32

N#CCN(O/C=N\c1ccc(Br)c2cnoc12)c1cnco1

1: C2-C3-N4-O5 70°; C3-N4-O5-C6 -137°; N4-O5-C6-N7 -163°; C6-N7-C8-C9 -130°; C3-N4-C18-C19 135° | 0.00
2: C2-C3-N4-O5 180°; C3-N4-O5-C6 -112°; N4-O5-C6-N7 167°; C6-N7-C8-C9 131°; C3-N4-C18-C19 135° | 3.69
3: C2-C3-N4-O5 58°; C3-N4-O5-C6 118°; N4-O5-C6-N7 -162°; C6-N7-C8-C9 -128°; C3-N4-C18-C19 127° | 4.40
4: C2-C3-N4-O5 69°; C3-N4-O5-C6 -120°; N4-O5-C6-N7 174°; C6-N7-C8-C9 -126°; C3-N4-C18-C19 -124° | 6.89

N#CCN(c1cccc(C(F)(F)F)c1)c1cncs1

1: C2-C3-N4-C5 70°; C3-N4-C5-C6 3°; C8-C9-C10-F11 91°; C3-N4-C15-C16 -96° | 0.00
2: C2-C3-N4-C5 69°; C3-N4-C5-C6 -104°; C8-C9-C10-F11 179°; C3-N4-C15-C16 6° | 6.09
3: C2-C3-N4-C5 70°; C3-N4-C5-C6 71°; C8-C9-C10-F11 91°; C3-N4-C15-C16 9° | 7.24
4: C2-C3-N4-C5 71°; C3-N4-C5-C6 -95°; C8-C9-C10-F11 142°; C3-N4-C15-C16 174° | 12.36
5: C2-C3-N4-C5 169°; C3-N4-C5-C6 -179°; C8-C9-C10-F11 -24°; C3-N4-C15-C16 -81° | 12.45

N#CCN(c1cnccc1OC(F)(F)F)c1cncnc1[N+](=O)[O-]

1: C2-C3-N4-C5 -77°; C3-N4-C5-C6 15°; C9-C10-O11-C12 0°; C10-O11-C12-F13 60°; C3-N4-C16-C17 -93° | 0.00
2: C2-C3-N4-C5 72°; C3-N4-C5-C6 79°; C9-C10-O11-C12 0°; C10-O11-C12-F13 61°; C3-N4-C16-C17 10° | 1.85
3: C2-C3-N4-C5 161°; C3-N4-C5-C6 15°; C9-C10-O11-C12 -81°; C10-O11-C12-F13 -55°; C3-N4-C16-C17 88° | 6.66
4: C2-C3-N4-C5 -51°; C3-N4-C5-C6 97°; C9-C10-O11-C12 6°; C10-O11-C12-F13 177°; C3-N4-C16-C17 7° | 10.40
5: C2-C3-N4-C5 -61°; C3-N4-C5-C6 -15°; C9-C10-O11-C12 -5°; C10-O11-C12-F13 63°; C3-N4-C16-C17 96° | 10.93

N#CCN[C@@H](O)[C@@H](c1nnn[nH]1)n1nnnc1[N+](=O)[O-]

1: C2-C3-N4-C5 -52°; C3-N4-C5-O6 94°; N4-C5-O6-H25 -72°; N4-C5-C7-C8 -178°; C5-C7-C8-N9 -93° | 0.00
2: C2-C3-N4-C5 68°; C3-N4-C5-O6 67°; N4-C5-O6-H25 61°; N4-C5-C7-C8 -66°; C5-C7-C8-N9 -11°; hydrogen bond O6-H···N9 2.12 Å | 0.19
3: C2-C3-N4-C5 -71°; C3-N4-C5-O6 73°; N4-C5-O6-H25 -163°; N4-C5-C7-C8 65°; C5-C7-C8-N9 134°; hydrogen bond O6-H···N14 2.20 Å | 5.32
4: C2-C3-N4-C5 78°; C3-N4-C5-O6 70°; N4-C5-O6-H25 -154°; N4-C5-C7-C8 82°; C5-C7-C8-N9 131° | 6.56
5: C2-C3-N4-C5 71°; C3-N4-C5-O6 -67°; N4-C5-O6-H25 -41°; N4-C5-C7-C8 -60°; C5-C7-C8-N9 131° | 8.42

N#CCN[C@@]1(CN)C[C@@H]1C(F)(F)F

1: C2-C3-N4-C5 -73°; C3-N4-C5-C6 67°; N4-C5-C6-N7 48°; C5-C6-N7-H19 123°; C8-C9-C10-F11 -143° | 0.00
2: C2-C3-N4-C5 73°; C3-N4-C5-C6 62°; N4-C5-C6-N7 54°; C5-C6-N7-H19 74°; C8-C9-C10-F11 105° | 4.05
3: C2-C3-N4-C5 174°; C3-N4-C5-C6 64°; N4-C5-C6-N7 54°; C5-C6-N7-H19 74°; C8-C9-C10-F11 -139° | 4.35
4: C2-C3-N4-C5 68°; C3-N4-C5-C6 62°; N4-C5-C6-N7 -69°; C5-C6-N7-H19 176°; C8-C9-C10-F11 -26° | 7.51
5: C2-C3-N4-C5 178°; C3-N4-C5-C6 62°; N4-C5-C6-N7 52°; C5-C6-N7-H19 -89°; C8-C9-C10-F11 97° | 11.96